Geometry (calculated, isolated molecules, Å, at the energy minimum)

14
C4H6FNO2
C -1.2205 -0.8969 1.6690
C 2.0573 0.7214 -1.1825
O -0.1465 0.1027 -1.9487
H -1.7377 -1.7553 2.0672
O 0.5084 -0.4073 0.1544
H -0.5322 -0.3843 2.3249
C -1.7987 -0.0691 0.6052
H 2.8003 0.0602 -0.7457
F -1.4468 1.2324 0.5901
N -0.7650 -1.0561 0.2670
H -2.7580 -0.2400 0.1429
C 0.6883 0.1166 -1.0920
H 2.2842 0.9177 -2.2242
H 2.0670 1.6579 -0.6276
SMILES: CC(=O)O[N@@]1C[C@H]1F